Distorted molecules: computed positions (Å), relaxed positions (Å), forces (kJ/mol/Å, ±0.9) and work on the way back, half of force times distance (kJ/mol); atoms in the order of the SMILES, hydrogens last

**O/C=C/C=C/C=C/c1ccco1**

Positions:
O1 1.956 -2.134 5.257
C2 1.288 -1.826 4.177
C3 1.549 -1.067 3.103
C4 0.604 -0.895 2.025
C5 0.834 -0.136 0.934
C6 -0.113 0.031 -0.139
C7 0.130 0.794 -1.224
C8 -0.781 0.986 -2.319
C9 -0.677 1.712 -3.471
C10 -1.901 1.521 -4.184
C11 -2.655 0.697 -3.416
O12 -1.992 0.360 -2.277
H13 2.933 -1.548 5.084
H14 0.353 -2.354 4.299
H15 2.504 -0.555 3.027
H16 -0.345 -1.415 2.112
H17 1.782 0.385 0.843
H18 -1.062 -0.488 -0.061
H19 1.075 1.316 -1.311
H20 0.170 2.306 -3.765
H21 -2.180 1.938 -5.135
H22 -3.635 0.275 -3.530

Relaxed positions:
O1 2.119 -2.035 5.229
C2 1.288 -1.826 4.177
C3 1.549 -1.067 3.103
C4 0.604 -0.895 2.025
C5 0.834 -0.136 0.934
C6 -0.113 0.031 -0.139
C7 0.130 0.794 -1.224
C8 -0.781 0.986 -2.319
C9 -0.677 1.712 -3.471
C10 -1.901 1.521 -4.184
C11 -2.655 0.697 -3.416
O12 -1.992 0.360 -2.277
H13 2.933 -1.548 5.084
H14 0.353 -2.354 4.299
H15 2.504 -0.555 3.027
H16 -0.345 -1.415 2.112
H17 1.782 0.385 0.843
H18 -1.062 -0.488 -0.061
H19 1.075 1.316 -1.311
H20 0.170 2.306 -3.765
H21 -2.180 1.938 -5.135
H22 -3.635 0.275 -3.530

Forces:
O1 626.4 293.9 26.8
C2 -251.9 -57.2 -112.3
C3 39.4 6.6 21.3
C4 -2.6 -4.3 4.3
C5 0.6 1.2 -0.8
C6 0.1 -1.1 0.8
C7 2.9 0.7 0.4
C8 -0.2 1.0 -2.1
C9 -3.9 -2.4 1.7
C10 1.5 1.9 -1.1
C11 2.0 0.0 -0.1
O12 -0.3 0.0 -0.1
H13 -369.6 -256.8 124.2
H14 -49.7 13.9 -65.7
H15 5.2 2.0 1.6
H16 2.0 1.3 0.1
H17 -0.1 -0.1 0.6
H18 0.3 0.3 0.5
H19 -1.0 -0.2 -0.6
H20 0.8 0.5 -0.6
H21 -0.4 -0.8 1.1
H22 -1.2 -0.3 0.2

Work:
O1 65.2
C2 0.0
C3 0.0
C4 0.0
C5 0.0
C6 0.0
C7 0.0
C8 0.0
C9 0.0
C10 0.0
C11 0.0
O12 0.0
H13 0.0
H14 0.0
H15 0.0
H16 0.0
H17 0.0
H18 0.0
H19 0.0
H20 0.0
H21 0.0
H22 0.0

Sum of the work: 65.2 kJ/mol. Energy above the relaxed shape: 77.7 kJ/mol

**OCCC1=C[C@@H]1c1ccco1**

Positions:
O1 1.400 1.238 1.610
C2 2.162 0.423 0.827
C3 2.209 0.790 -0.632
C4 0.915 0.811 -1.218
C5 -0.127 1.513 -1.796
C6 -0.347 -0.057 -1.499
C7 -1.160 -0.540 -0.436
C8 -1.950 -1.716 -0.362
C9 -2.521 -1.661 1.028
C10 -2.076 -0.464 1.613
O11 -1.143 0.194 0.717
H12 0.482 1.162 1.396
H13 1.764 -0.644 0.908
H14 3.123 0.358 1.294
H15 2.906 0.057 -1.138
H16 2.672 1.795 -0.673
H17 -0.577 2.220 -2.090
H18 -0.357 -0.727 -2.424
H19 -2.082 -2.449 -1.033
H20 -3.122 -2.309 1.481
H21 -2.115 -0.037 2.503

Relaxed positions:
O1 1.400 1.273 1.624
C2 2.139 0.367 0.835
C3 2.222 0.805 -0.627
C4 0.887 0.806 -1.258
C5 -0.133 1.401 -1.784
C6 -0.307 -0.076 -1.539
C7 -1.154 -0.568 -0.439
C8 -1.924 -1.676 -0.289
C9 -2.488 -1.610 1.028
C10 -2.020 -0.469 1.580
O11 -1.203 0.185 0.701
H12 0.475 1.180 1.374
H13 1.713 -0.640 0.891
H14 3.140 0.334 1.257
H15 2.875 0.111 -1.163
H16 2.657 1.801 -0.682
H17 -0.623 2.292 -2.131
H18 -0.279 -0.766 -2.377
H19 -2.072 -2.444 -1.029
H20 -3.151 -2.315 1.495
H21 -2.155 0.005 2.534

Forces:
O1 9.7 152.6 110.3
C2 -79.4 -307.2 19.6
C3 277.2 34.5 23.2
C4 -545.3 170.8 -298.9
C5 849.0 -1309.0 611.2
C6 188.7 152.1 -266.3
C7 -149.5 -211.6 84.2
C8 93.2 477.7 483.2
C9 354.3 461.9 -238.0
C10 127.9 -304.0 -558.2
O11 -221.6 -158.5 60.7
H12 -67.8 -21.9 -35.4
H13 34.8 90.3 -23.5
H14 75.1 27.5 -11.0
H15 -74.2 68.8 32.8
H16 -19.8 -39.2 -31.3
H17 -564.9 935.2 -379.4
H18 10.7 80.1 134.4
H19 -34.0 -213.5 -227.8
H20 -227.7 -245.0 154.7
H21 -36.5 158.3 355.6

Work:
O1 3.4
C2 9.6
C3 2.1
C4 13.2
C5 74.4
C6 7.7
C7 2.4
C8 28.4
C9 17.6
C10 13.6
O11 6.9
H12 0.4
H13 -0.5
H14 0.5
H15 2.6
H16 0.2
H17 54.4
H18 2.0
H19 -1.2
H20 5.1
H21 9.6

Sum of the work: 252.4 kJ/mol. Energy above the relaxed shape: 235.4 kJ/mol

**N#CC[C@@H]1CC[C@@H](c2ccc(N)cc2)C1=O**

Positions:
N1 0.103 -4.547 -3.780
C2 0.575 -4.128 -2.936
C3 0.932 -3.307 -1.734
C4 0.283 -1.975 -1.438
C5 0.379 -0.968 -2.627
C6 -0.028 0.426 -1.747
C7 0.737 0.067 -0.375
C8 0.231 1.014 0.728
C9 -1.157 0.681 1.066
C10 -1.712 1.352 2.146
C11 -0.971 2.565 2.823
N12 -1.457 3.198 3.825
C13 0.319 2.678 2.332
C14 0.788 2.011 1.302
C15 0.653 -1.424 -0.134
O16 0.947 -1.827 0.851
H17 0.850 -4.057 -0.825
H18 2.175 -3.179 -1.843
H19 -0.867 -2.330 -1.168
H20 1.338 -0.956 -2.855
H21 -0.214 -1.145 -3.390
H22 -1.014 0.277 -1.864
H23 0.303 1.240 -2.298
H24 1.832 0.297 -0.529
H25 -1.766 -0.005 0.679
H26 -2.694 1.155 2.601
H27 -1.110 4.310 3.887
H28 -2.419 3.254 3.977
H29 1.010 3.496 2.783
H30 1.828 2.164 0.869

Relaxed positions:
N1 0.082 -4.626 -3.812
C2 0.504 -4.090 -2.878
C3 1.011 -3.374 -1.710
C4 0.262 -2.067 -1.490
C5 0.403 -0.990 -2.563
C6 0.027 0.293 -1.813
C7 0.713 0.146 -0.449
C8 0.138 0.949 0.681
C9 -1.153 0.703 1.148
C10 -1.701 1.451 2.178
C11 -0.967 2.479 2.775
N12 -1.495 3.196 3.850
C13 0.327 2.726 2.319
C14 0.867 1.967 1.288
C15 0.717 -1.366 -0.212
O16 1.053 -1.930 0.798
H17 0.917 -4.007 -0.827
H18 2.073 -3.176 -1.857
H19 -0.803 -2.283 -1.348
H20 1.443 -0.939 -2.893
H21 -0.215 -1.179 -3.437
H22 -1.055 0.336 -1.673
H23 0.330 1.199 -2.333
H24 1.772 0.409 -0.562
H25 -1.745 -0.090 0.709
H26 -2.701 1.234 2.531
H27 -1.093 4.109 3.978
H28 -2.500 3.231 3.872
H29 0.916 3.511 2.778
H30 1.875 2.175 0.952

Forces:
N1 -671.9 -678.0 -1294.0
C2 603.3 819.5 1365.0
C3 425.7 -284.9 111.5
C4 -369.1 -357.3 -198.6
C5 -135.5 191.7 752.7
C6 449.1 -440.8 -37.8
C7 -55.2 412.6 -127.9
C8 -528.9 -636.4 -324.2
C9 269.1 396.2 362.7
C10 90.0 297.7 148.0
C11 95.2 -635.0 -566.9
N12 64.1 693.0 388.0
C13 -27.1 503.6 412.8
C14 604.0 72.9 -204.3
C15 -140.9 678.3 -848.9
O16 247.3 -567.6 942.4
H17 8.6 158.1 -154.6
H18 -304.3 -9.1 36.8
H19 208.4 120.0 -97.3
H20 432.0 26.6 -143.9
H21 -277.5 -92.1 -336.6
H22 -360.6 28.2 92.3
H23 65.8 169.0 -45.9
H24 -84.1 -34.8 -13.2
H25 -162.5 -289.0 -190.7
H26 30.3 -15.5 -60.5
H27 -85.4 -390.8 -9.2
H28 -155.7 -46.1 -0.9
H29 -131.3 -128.5 -65.3
H30 -103.0 38.6 108.5

Work:
N1 54.5
C2 33.7
C3 27.7
C4 25.5
C5 20.4
C6 42.9
C7 21.7
C8 52.9
C9 19.8
C10 17.6
C11 41.1
N12 2.9
C13 9.3
C14 23.7
C15 48.3
O16 17.4
H17 4.4
H18 15.2
H19 18.2
H20 25.6
H21 9.6
H22 17.0
H23 -1.8
H24 0.8
H25 7.7
H26 1.4
H27 38.1
H28 6.9
H29 5.4
H30 2.3

Sum of the work: 610.3 kJ/mol. Energy above the relaxed shape: 624.2 kJ/mol

**O=C(O)C/N=C\C=C\Cc1ccccc1**

Positions:
O1 -3.587 -3.127 1.203
C2 -3.808 -1.905 0.961
O3 -5.043 -1.367 0.957
C4 -2.753 -0.922 0.557
N5 -3.129 0.284 0.378
C6 -2.236 1.294 0.023
C7 -1.003 1.139 -0.024
C8 -0.141 2.087 -0.371
C9 1.329 2.226 -0.691
C10 1.924 0.701 -0.425
C11 2.224 -0.224 -1.418
C12 2.772 -1.315 -1.275
C13 3.032 -1.781 -0.131
C14 2.932 -0.951 1.118
C15 2.514 0.484 0.977
H16 -4.711 -0.282 0.728
H17 -2.144 -1.346 -0.455
H18 -1.954 -1.074 1.393
H19 -2.678 2.373 -0.266
H20 -0.350 0.220 0.016
H21 -0.610 3.174 -0.715
H22 1.615 2.445 -1.701
H23 1.701 2.828 -0.015
H24 1.862 0.216 -2.463
H25 2.636 -2.046 -2.259
H26 3.735 -2.774 0.103
H27 3.285 -1.100 2.045
H28 2.292 1.115 1.595

Relaxed positions:
O1 -3.674 -3.099 1.153
C2 -3.822 -1.934 0.907
O3 -5.014 -1.334 0.912
C4 -2.654 -1.020 0.561
N5 -3.126 0.333 0.319
C6 -2.287 1.246 0.012
C7 -0.844 1.106 -0.138
C8 -0.087 2.160 -0.469
C9 1.402 2.141 -0.655
C10 2.031 0.794 -0.432
C11 2.166 -0.109 -1.486
C12 2.703 -1.374 -1.272
C13 3.112 -1.750 0.003
C14 2.979 -0.858 1.061
C15 2.441 0.406 0.843
H16 -4.841 -0.402 0.684
H17 -2.157 -1.446 -0.312
H18 -1.951 -1.067 1.395
H19 -2.694 2.240 -0.157
H20 -0.390 0.137 0.019
H21 -0.573 3.118 -0.622
H22 1.627 2.496 -1.664
H23 1.842 2.876 0.024
H24 1.846 0.180 -2.479
H25 2.804 -2.062 -2.099
H26 3.533 -2.731 0.171
H27 3.294 -1.144 2.054
H28 2.336 1.098 1.669

Forces:
O1 -44.7 397.2 -64.8
C2 -133.7 -388.5 7.5
O3 227.6 320.8 -48.7
C4 616.0 -737.3 15.8
N5 -73.3 948.1 -210.8
C6 -1358.3 30.2 118.8
C7 1227.4 -301.8 -92.5
C8 -61.1 629.9 -304.2
C9 -165.2 -796.6 -140.7
C10 262.8 254.8 350.0
C11 -643.1 1229.5 -383.5
C12 114.2 -908.5 -744.7
C13 488.9 -389.3 1078.0
C14 -147.1 411.6 -508.0
C15 1.0 -1049.9 -1110.2
H16 -134.6 -304.4 53.6
H17 -151.0 49.6 241.0
H18 -79.0 26.7 -118.1
H19 68.4 -261.1 93.3
H20 -164.1 6.1 62.6
H21 51.6 -240.6 122.4
H22 -49.5 58.4 -45.9
H23 221.5 309.9 303.1
H24 79.5 -137.6 185.3
H25 123.6 159.0 248.5
H26 -238.2 225.7 -96.2
H27 129.7 -178.4 278.2
H28 -169.4 636.6 710.4

Work:
O1 9.1
C2 6.4
O3 9.7
C4 66.7
N5 29.3
C6 33.3
C7 107.8
C8 36.2
C9 25.3
C10 24.7
C11 102.4
C12 21.7
C13 85.7
C14 30.2
C15 115.3
H16 25.8
H17 15.7
H18 -0.1
H19 21.9
H20 3.1
H21 13.4
H22 0.3
H23 29.0
H24 0.4
H25 29.0
H26 25.6
H27 5.8
H28 17.1

Sum of the work: 890.8 kJ/mol. Energy above the relaxed shape: 879.8 kJ/mol